## Geometry, calculated (isolated molecules, Å, at the energy minimum)

25
C9H14ClN
N 0.406 -1.530 -1.161
C 0.939 -0.344 -1.809
H 1.250 2.865 2.002
H -2.143 1.618 0.683
C -1.322 0.919 0.788
C -0.222 -1.241 0.139
H -1.341 -1.644 -2.395
H 1.650 -1.579 1.236
C 0.840 -0.869 1.129
H 0.784 2.577 0.312
H 1.525 -0.649 -2.675
Cl -0.718 3.995 1.430
C -0.484 -2.245 -2.057
H -0.657 -2.195 0.457
H -0.671 1.466 2.733
C 0.425 2.623 1.337
H -0.861 -3.139 -1.563
H 1.640 0.448 2.544
H 1.595 0.188 -1.121
H 0.073 -2.551 -2.941
C -0.234 1.305 1.742
H -2.147 -0.414 -0.587
C -1.319 -0.212 0.082
H 0.157 0.350 -2.148
C 0.834 0.255 1.844
SMILES: CN(C)[C@@H]1C=C[C@H](CCl)C=C1